# Bond lengths and angles of C=Cc1cccc(NC(=O)c2cnc3ncsc3c2)c1, calculated (gas phase, atoms numbered as in the SMILES, hydrogens last)

bond: length (Å)
- C1=C2: 1.336
- C2-C3: 1.469
- C3:C4: 1.394
- C4:C5: 1.391
- C5:C6: 1.384
- C6:C7: 1.399
- C7-N8: 1.408
- N8-C9: 1.364
- C9=O10: 1.218
- C9-C11: 1.498
- C11:C12: 1.406
- C12:N13: 1.327
- N13:C14: 1.334
- C14:N15: 1.383
- N15:C16: 1.291
- C16:S17: 1.741
- S17:C18: 1.723
- C18:C19: 1.387
- C7:C20: 1.390
- C20:C3: 1.400
- C19:C11: 1.387
- C18:C14: 1.411

angle: value (degrees)
- C1-C2-C3: 126.4
- C2-C3-C4: 118.8
- C2-C3-C20: 121.7
- C4-C3-C20: 119.5
- C3-C4-C5: 120.4
- C4-C5-C6: 120.1
- C5-C6-C7: 119.8
- C6-C7-N8: 116.6
- C6-C7-C20: 120.2
- N8-C7-C20: 123.2
- C7-N8-C9: 128.5
- N8-C9-O10: 124.5
- N8-C9-C11: 114.8
- O10-C9-C11: 120.8